# Computed tautomers (gas phase, 298.15 K, from a machine-learned potential, ±0.5 kcal/mol)

tautomer A: tautomer B, ΔH (A to B) (kcal/mol), ΔG (A to B) (kcal/mol)
C=CC(CF)N=CCC(=O)O: C=CC(CF)NC=CC(=O)O, -5.0, -4.7
C=CC(CF)N=CC=C(O)O: C=CC(CF)NC=CC(=O)O, -13.9, -14.1
C=CC(CN)N=CCc1ccc(C)cc1: C=CC(CN)NC=Cc1ccc(C)cc1, 0.7, 1.6